Conformers, computed (isolated molecules, atoms numbered as in the SMILES, hydrogens last, ±0.4 kJ/mol)

O=C(Nc1cnco1)N1CCCc2ccsc21:

conformer: shape | ΔE (kJ/mol)
1: O1-C2-N3-C4 1°; C2-N3-C4-C5 3°; O1-C2-N9-C10 21° | 0.0
2: O1-C2-N3-C4 2°; C2-N3-C4-C5 -4°; O1-C2-N9-C10 178° | 4.7
3: O1-C2-N3-C4 131°; C2-N3-C4-C5 -39°; O1-C2-N9-C10 168° | 10.7
4: O1-C2-N3-C4 132°; C2-N3-C4-C5 -10°; O1-C2-N9-C10 -16° | 14.3

O=C(Nc1cnco1)Nc1nnco1:

1: O1-C2-N3-C4 0°; C2-N3-C4-C5 0°; O1-C2-N9-C10 -180°; C2-N9-C10-N11 0°; hydrogen bond N3-H···N11 1.94 Å | 0.0
2: O1-C2-N3-C4 0°; C2-N3-C4-C5 -180°; O1-C2-N9-C10 180°; C2-N9-C10-N11 0°; hydrogen bond N3-H···N11 1.90 Å | 18.5
3: O1-C2-N3-C4 0°; C2-N3-C4-C5 0°; O1-C2-N9-C10 180°; C2-N9-C10-N11 -179° | 23.1

O=C(Nc1cnco1)c1ccc2nnncc2n1:

1: O1-C2-N3-C4 0°; C2-N3-C4-C5 0°; O1-C2-C9-C10 0° | 0.0
2: O1-C2-N3-C4 -2°; C2-N3-C4-C5 104°; O1-C2-C9-C10 0° | 11.2
3: O1-C2-N3-C4 0°; C2-N3-C4-C5 -180°; O1-C2-C9-C10 0° | 19.1

O=C(Nc1cnco1)c1cccc2ccncc12:

1: O1-C2-N3-C4 0°; C2-N3-C4-C5 -2°; O1-C2-C9-C10 135° | 0.0
2: O1-C2-N3-C4 0°; C2-N3-C4-C5 2°; O1-C2-C9-C10 44° | 2.7
3: O1-C2-N3-C4 -165°; C2-N3-C4-C5 66°; O1-C2-C9-C10 -125° | 8.1
4: O1-C2-N3-C4 169°; C2-N3-C4-C5 -51°; O1-C2-C9-C10 -55° | 8.6

O=C(Nc1cncs1)[C@H]1CC[C@H]2CCC[C@@H]21:

1: O1-C2-N3-C4 -2°; C2-N3-C4-C5 -179°; O1-C2-C9-C10 -37° | 0.0
2: O1-C2-N3-C4 -1°; C2-N3-C4-C5 -177°; O1-C2-C9-C10 -47° | 0.1
3: O1-C2-N3-C4 -2°; C2-N3-C4-C5 2°; O1-C2-C9-C10 -37° | 7.8
4: O1-C2-N3-C4 0°; C2-N3-C4-C5 -180°; O1-C2-C9-C10 128° | 8.0

O=C(Nc1cncs1)[C@H]1COSC1:

1: O1-C2-N3-C4 0°; C2-N3-C4-C5 179°; O1-C2-C9-C10 135°; hydrogen bond N3-H···O11 2.04 Å | 0.0
2: O1-C2-N3-C4 1°; C2-N3-C4-C5 -179°; O1-C2-C9-C10 114° | 6.1
3: O1-C2-N3-C4 0°; C2-N3-C4-C5 -178°; O1-C2-C9-C10 -65° | 10.9
4: O1-C2-N3-C4 1°; C2-N3-C4-C5 178°; O1-C2-C9-C10 -109° | 16.3
5: O1-C2-N3-C4 1°; C2-N3-C4-C5 0°; O1-C2-C9-C10 -70° | 18.2